# Binding of pairs of molecules, calculated (isolated molecules, best geometry found, against the relaxed molecules far apart, ±0.4 kJ/mol)

pair: binding energy (kJ/mol)
O/N=C/CCF with CC=O: 33
C1=NNCC1 with c1ccsc1: 18